Bond dissociation enthalpies of O=[N+]([O-])C1CN1, calculated (gas phase, 298.15 K, machine-learned potential, ±1.8 kJ/mol):

bond: radicals formed, bond dissociation enthalpy (kJ/mol)
C-H: O=[N+]([O-])[C]1CN1 + hydrogen atom ([H]), 453
C-H: O=[N+]([O-])C1[CH]N1 + hydrogen atom ([H]), 441
N-H: O=[N+]([O-])C1C[N]1 + hydrogen atom ([H]), 414
C-N: O=[N+][O-] + [CH]1CN1, 286